Calculated deprotonation enthalpy by substituent (gas phase, 298.15 K, machine-learned potential, ±2 kJ/mol):

{"substituent": "nitro", "molecule": "O=[N+]([O-])CNS(=O)(=O)CCl", "product": "O=[N+]([O-])[CH-]NS(=O)(=O)CCl", "deprotonation_enthalpy_kj_per_mol": 1405.1}
{"substituent": "formyl", "molecule": "O=CCNS(=O)(=O)CCl", "product": "O=C[CH-]NS(=O)(=O)CCl", "deprotonation_enthalpy_kj_per_mol": 1412.1}
{"substituent": "acetyl", "molecule": "CC(=O)CNS(=O)(=O)CCl", "product": "CC(=O)[CH-]NS(=O)(=O)CCl", "deprotonation_enthalpy_kj_per_mol": 1425.3}
{"substituent": "carboxy", "molecule": "O=C(O)CNS(=O)(=O)CCl", "product": "O=C(O)[CH-]NS(=O)(=O)CCl", "deprotonation_enthalpy_kj_per_mol": 1436.9}
{"substituent": "methoxycarbonyl", "molecule": "COC(=O)CNS(=O)(=O)CCl", "product": "COC(=O)[CH-]NS(=O)(=O)CCl", "deprotonation_enthalpy_kj_per_mol": 1452.2}
{"substituent": "methylsulfonyl", "molecule": "CS(=O)(=O)CNS(=O)(=O)CCl", "product": "CS(=O)(=O)[CH-]NS(=O)(=O)CCl", "deprotonation_enthalpy_kj_per_mol": 1455.7}
{"substituent": "cyano", "molecule": "N#CCNS(=O)(=O)CCl", "product": "N#C[CH-]NS(=O)(=O)CCl", "deprotonation_enthalpy_kj_per_mol": 1458.3}
{"substituent": "carbamoyl", "molecule": "NC(=O)CNS(=O)(=O)CCl", "product": "NC(=O)[CH-]NS(=O)(=O)CCl", "deprotonation_enthalpy_kj_per_mol": 1461.7}